# Reaction energies, computed (gas phase, 298.15 K, from a machine-learned potential, ±3 kJ/mol)

reaction	type	ΔH (kJ/mol)
COCC(=O)OCc1ccccc1 + water, O ⇌ COCC(=O)O + benzyl alcohol, OCc1ccccc1	hydrolysis of the C(=O)-O bond	18.9
COCC(=O)OCc1ccccc1 + chlorine, ClCl ⇌ COCC(=O)OC(Cl)c1ccccc1 + hydrogen chloride, Cl	chlorination of a saturated carbon	-119.5
COCC(=O)OCc1ccccc1 + nitric acid, O[N+](=O)[O-] ⇌ COCC(=O)OCc1ccccc1[N+](=O)[O-] + water, O	nitration of the aromatic ring with nitric acid	-115.4
COCC(=O)OCc1ccccc1 + chlorine, ClCl ⇌ COCC(=O)OCc1cccc(Cl)c1 + hydrogen chloride, Cl	chlorination of the aromatic ring	-122.5
CN(C)[SiH2]OCc1ccc(Cl)cc1 + chlorine, ClCl ⇌ CN(C)[SiH2]OC(Cl)c1ccc(Cl)cc1 + hydrogen chloride, Cl	chlorination of a saturated carbon	-129.6
CN(C)[SiH2]OCc1ccc(Cl)cc1 + nitric acid, O[N+](=O)[O-] ⇌ CN(C)[SiH2]OCc1ccc(Cl)c([N+](=O)[O-])c1 + water, O	nitration of the aromatic ring with nitric acid	-96.9
CN(C)[SiH2]OCc1ccc(Cl)cc1 + chlorine, ClCl ⇌ CN(CCl)[SiH2]OCc1ccc(Cl)cc1 + hydrogen chloride, Cl	chlorination of a saturated carbon	-139.8
CN(C)[SiH2]OCc1ccc(Cl)cc1 + chlorine, ClCl ⇌ CN(C)[SiH2]OCc1ccc(Cl)cc1Cl + hydrogen chloride, Cl	chlorination of the aromatic ring	-116.5
CC(C)c1ccccc1Cc1ccccc1 + nitric acid, O[N+](=O)[O-] ⇌ CC(C)c1ccccc1Cc1ccc([N+](=O)[O-])cc1 + water, O	nitration of the aromatic ring with nitric acid	-130.0
CC(C)c1ccccc1Cc1ccccc1 + chlorine, ClCl ⇌ CC(CCl)c1ccccc1Cc1ccccc1 + hydrogen chloride, Cl	chlorination of a saturated carbon	-121.4
CC(C)c1ccccc1Cc1ccccc1 + chlorine, ClCl ⇌ CC(C)c1ccccc1Cc1cccc(Cl)c1 + hydrogen chloride, Cl	chlorination of the aromatic ring	-124.3
CC(C)c1ccccc1Cc1ccccc1 + methane, C ⇌ toluene, Cc1ccccc1 + Cc1ccccc1C(C)C	exchange of groups with methane	16.3
CC(C)(C)COC(=O)CO ⇌ CC(C)(C)COC(=O)C=O + hydrogen, [H][H]	loss of hydrogen from the alcohol	107.2
CC(C)(C)COC(=O)CO + chlorine, ClCl ⇌ CC(C)(C)C(Cl)OC(=O)CO + hydrogen chloride, Cl	chlorination of a saturated carbon	-124.8
CC(C)(C)COC(=O)CO + chlorine, ClCl ⇌ CC(C)(C)COC(=O)C(O)Cl + hydrogen chloride, Cl	chlorination of a saturated carbon	-127.6
CC(C)(C)COC(=O)CO + methane, C ⇌ ethane, CC + CC(C)COC(=O)CO	exchange of groups with methane	22.6
COc1cc(C=O)n[nH]1 + methane, C ⇌ formaldehyde, C=O + COc1cc(C)n[nH]1	exchange of groups with methane	49.6
COc1cc(C=O)n[nH]1 + nitric acid, O[N+](=O)[O-] ⇌ COc1[nH]nc(C=O)c1[N+](=O)[O-] + water, O	nitration of the aromatic ring with nitric acid	-75.1
COc1cc(C=O)n[nH]1 + hydrogen cyanide, C#N ⇌ COc1cc(C(O)C#N)n[nH]1	addition of hydrogen cyanide to the carbonyl group	-41.4
COc1cc(C=O)n[nH]1 + chlorine, ClCl ⇌ COc1[nH]nc(C=O)c1Cl + hydrogen chloride, Cl	chlorination of the aromatic ring	-87.8
CC(=O)C1COC(C(F)(F)F)C1 + hydrogen, [H][H] ⇌ CC(O)C1COC(C(F)(F)F)C1	hydrogenation of the C=O bond	-59.6
CC(=O)C1COC(C(F)(F)F)C1 + methane, C ⇌ CC1COC(C(F)(F)F)C1 + acetaldehyde, CC=O	exchange of groups with methane	35.4
CC(=O)C1COC(C(F)(F)F)C1 + hydrogen cyanide, C#N ⇌ CC(O)(C#N)C1COC(C(F)(F)F)C1	addition of hydrogen cyanide to the carbonyl group	-43.3
CC(=O)C1COC(C(F)(F)F)C1 + methanol, CO ⇌ COC(C)(O)C1COC(C(F)(F)F)C1	addition of methanol to the carbonyl group	-37.7
COc1cc(Cl)nc(C(C)(C)C)c1 + chlorine, ClCl ⇌ COc1cc(Cl)nc(C(C)(C)CCl)c1 + hydrogen chloride, Cl	chlorination of a saturated carbon	-122.3
COc1cc(Cl)nc(C(C)(C)C)c1 + chlorine, ClCl ⇌ COc1cc(Cl)nc(C(C)(C)C)c1Cl + hydrogen chloride, Cl	chlorination of the aromatic ring	-92.5
COc1cc(Cl)nc(C(C)(C)C)c1 + chlorine, ClCl ⇌ COc1cc(C(C)(C)C)nc(Cl)c1Cl + hydrogen chloride, Cl	chlorination of the aromatic ring	-102.9
COc1cc(Cl)nc(C(C)(C)C)c1 + chlorine, ClCl ⇌ CC(C)(C)c1cc(OCCl)cc(Cl)n1 + hydrogen chloride, Cl	chlorination of a saturated carbon	-121.3
O=CC1CCN(O)C(=O)C1 + hydrogen cyanide, C#N ⇌ N#CC(O)C1CCN(O)C(=O)C1	addition of hydrogen cyanide to the carbonyl group	-58.8
O=CC1CCN(O)C(=O)C1 + hydrogen peroxide, OO ⇌ O=C(O)C1CCN(O)C(=O)C1 + water, O	oxidation of the C(=O)-H group with hydrogen peroxide	-370.4
O=CC1CCN(O)C(=O)C1 + hydroxylamine, NO ⇌ O=C1CC(C=NO)CCN1O + water, O	oxime formation	-55.9
O=CC1CCN(O)C(=O)C1 + methanol, CO ⇌ COC(O)C1CCN(O)C(=O)C1	addition of methanol to the carbonyl group	-55.6
COCC(=O)C=CCC(C)C + water, O ⇌ COCC(=O)CC(O)CC(C)C	addition of water to the C=C bond	-35.5
COCC(=O)C=CCC(C)C + hydrogen bromide, Br ⇌ COCC(=O)C(Br)CCC(C)C	addition of hydrogen bromide to the C=C bond	-53.0
COCC(=O)C=CCC(C)C + methane, C ⇌ isobutane, CC(C)C + CC=CC(=O)COC	exchange of groups with methane	11.2
COCC(=O)C=CCC(C)C + hydroxylamine, NO ⇌ COCC(C=CCC(C)C)=NO + water, O	oxime formation	-44.1
C(#Cc1cccc2cccnc12)c1ccccn1 + chlorine, ClCl ⇌ Clc1ccnc(C#Cc2cccc3cccnc23)c1 + hydrogen chloride, Cl	chlorination of the aromatic ring	-121.8
C(#Cc1cccc2cccnc12)c1ccccn1 + chlorine, ClCl ⇌ Clc1ccc(C#Cc2cccc3cccnc23)nc1 + hydrogen chloride, Cl	chlorination of the aromatic ring	-119.4
C(#Cc1cccc2cccnc12)c1ccccn1 + hydrogen, [H][H] ⇌ C(=Cc1cccc2cccnc12)c1ccccn1	hydrogenation of the C#C bond to C=C	-180.2
CS(=O)(=O)c1ccc(-c2ccccc2)nn1 + nitric acid, O[N+](=O)[O-] ⇌ CS(=O)(=O)c1ccc(-c2cccc([N+](=O)[O-])c2)nn1 + water, O	nitration of the aromatic ring with nitric acid	-123.8
CS(=O)(=O)c1ccc(-c2ccccc2)nn1 + chlorine, ClCl ⇌ O=S(=O)(CCl)c1ccc(-c2ccccc2)nn1 + hydrogen chloride, Cl	chlorination of a saturated carbon	-95.8
CS(=O)(=O)c1ccc(-c2ccccc2)nn1 + chlorine, ClCl ⇌ CS(=O)(=O)c1cc(Cl)c(-c2ccccc2)nn1 + hydrogen chloride, Cl	chlorination of the aromatic ring	-105.6
CS(=O)(=O)c1ccc(-c2ccccc2)nn1 + nitric acid, O[N+](=O)[O-] ⇌ CS(=O)(=O)c1nnc(-c2ccccc2)cc1[N+](=O)[O-] + water, O	nitration of the aromatic ring with nitric acid	-74.9
CN(C)c1cnccc1C#N + nitric acid, O[N+](=O)[O-] ⇌ CN(C)c1c(C#N)ccnc1[N+](=O)[O-] + water, O	nitration of the aromatic ring with nitric acid	-92.4
CN(C)c1cnccc1C#N + nitric acid, O[N+](=O)[O-] ⇌ CN(C)c1cncc([N+](=O)[O-])c1C#N + water, O	nitration of the aromatic ring with nitric acid	-92.9
CN(C)c1cnccc1C#N + chlorine, ClCl ⇌ CN(CCl)c1cnccc1C#N + hydrogen chloride, Cl	chlorination of a saturated carbon	-135.9
CN(C)c1cnccc1C#N + chlorine, ClCl ⇌ CN(C)c1cncc(Cl)c1C#N + hydrogen chloride, Cl	chlorination of the aromatic ring	-112.5